Geometry (computed, gas phase, Å, at the energy minimum)

COCC1=CCC[C@H]1C(=O)OC, C9H14O3

Rotational constants (GHz): 1.133, 0.912, 0.624

26
COCC1=CCC[C@H]1C(=O)OC
H 0.1241 -3.9401 -1.5643
C -0.0401 1.1606 2.4402
H -0.1683 2.9006 0.9666
H 1.9330 -0.6642 0.4392
H 0.3490 -0.9887 2.7243
H -1.0828 -2.6491 -1.8178
H -1.3230 2.1005 -2.3971
H 0.2913 1.7448 3.2987
H -1.0966 0.9295 2.5895
H 1.7870 0.0279 2.6745
C -0.4710 -3.1709 -1.0862
O -1.2770 -1.1358 0.3443
C 0.6893 1.1017 0.1955
H 1.9629 1.2227 -1.5143
C 0.7955 -0.1181 2.2484
H -1.7475 0.4224 -2.8024
O 0.4693 -2.2649 -0.5013
C -1.2256 1.0546 -2.0897
H -1.1140 -3.5981 -0.3214
C 0.9316 1.4427 -1.2379
H -1.6707 0.9234 -1.1017
O 0.1324 0.6567 -2.1080
C -0.0876 -1.2511 0.1747
C 0.1461 1.8788 1.1346
C 0.9478 -0.2947 0.7209
H 0.7449 2.5086 -1.4095

NCC/N=C/B(O)O, C3H9BN2O2

Rotational constants (GHz): 4.357, 0.882, 0.866

17
NCC/N=C/B(O)O
H -0.9835 1.6193 0.2031
H -1.3112 -2.5286 1.4246
N 0.1715 -1.1905 1.9953
H 0.9376 -0.6712 1.5863
C -1.2523 -0.9092 0.0417
H 1.6399 3.7033 -1.5895
H -1.8274 -1.4542 -0.7081
H 0.5802 -1.8411 2.6514
O 0.9335 3.3163 -1.0680
H -1.9273 -0.2813 0.6328
O 1.7018 1.3095 -2.0583
H 0.0794 -2.5538 0.3360
N -0.2609 -0.1114 -0.6581
B 0.8519 1.9729 -1.2367
C -0.2511 1.1528 -0.4642
C -0.5537 -1.9052 0.9506
H 1.4716 0.3723 -2.0388

NCC/N=C\B(O)O, C3H9BN2O2

Rotational constants (GHz): 3.485, 1.382, 1.130

17
NCC/N=C\B(O)O
H -0.8038 0.9558 2.3843
H -1.7755 3.3068 -0.3434
H 1.1512 0.6254 -0.6084
B -1.0145 1.6158 0.1888
O -1.3223 1.0357 -0.9910
H 1.3749 -2.2870 0.2591
H 1.5430 -1.6420 -1.3768
H -0.6306 -2.3691 -1.2858
O -1.3401 2.9185 0.4193
H -0.8962 -1.7792 0.2014
H -1.0626 0.0880 -1.0263
C 1.0273 -1.5116 -0.4267
N -0.4202 -1.5937 -0.6729
C -0.3384 0.8357 1.4038
C 1.3785 -0.1435 0.1363
H 2.4485 -0.1143 0.3414
N 0.6807 0.0588 1.3969

C1C[C@H]2CN[C@H]3CSCO[C@]23CS1, C9H15NOS2

Rotational constants (GHz): 0.985, 0.590, 0.444

28
C1C[C@H]2CN[C@H]3CSCO[C@]23CS1
H 1.5583 2.2797 0.2189
H 0.4019 -2.6408 1.1313
H -2.0030 -0.8952 1.8447
H 2.5081 0.7698 -1.1846
H 0.6380 3.0496 -1.0617
C 0.3003 0.0751 1.4156
O -1.6831 -0.0746 -0.0190
H -1.4813 2.5108 0.2820
N 1.6148 -1.1243 -0.8936
H 1.5817 0.2042 -2.5765
H -0.3976 1.0420 -1.7387
H -3.3468 -0.9587 0.6926
C -0.0905 -2.6598 0.1607
H 0.0568 -0.7408 2.0932
H 1.3849 0.1217 1.3455
C -0.2637 -0.1312 0.0087
H 0.2121 -3.5685 -0.3588
C 0.2128 -1.4246 -0.6557
C 1.6082 0.2328 -1.4838
C -0.4921 2.6304 0.7218
C 0.3323 0.9211 -0.9362
C 0.5906 2.2811 -0.2878
H -0.3650 -1.5010 -1.5892
C -2.2701 -1.0574 0.8006
S -0.3605 1.5737 2.1938
S -1.8995 -2.7746 0.3190
H 2.0379 -1.7933 -1.5219
H -0.3853 3.6524 1.0794

C1C[C@H]2CN[C@H]3CSCO[C@@]23CS1, C9H15NOS2

Rotational constants (GHz): 1.126, 0.533, 0.438

28
C1C[C@H]2CN[C@H]3CSCO[C@@]23CS1
H 2.1207 2.3888 -0.8264
N 1.1587 -1.8585 -0.5118
C -2.8015 0.9271 -0.2899
C -0.6527 0.8041 1.4398
H 0.3082 -1.0520 -2.2907
H 1.6161 2.1357 0.8562
H 3.0018 -1.4506 1.4131
H 0.5234 -1.6267 1.4774
H -1.4883 -1.3453 0.1345
C -1.9240 0.1807 -1.2911
H -0.4919 -2.5104 -1.6868
H -2.5639 -0.4291 -1.9339
S -1.8716 1.9983 0.8369
H -1.1366 0.0615 2.0771
S 3.2264 0.5200 0.1202
C 0.0524 0.0892 0.2974
H 0.0343 1.3736 2.0655
H -1.3881 0.8892 -1.9221
H -3.4969 1.5951 -0.7964
C -0.0031 -1.5830 -1.3897
C 1.8232 1.6418 -0.0960
H 1.9989 -1.5544 -0.9875
C 2.3566 -0.5876 1.2543
H -3.3882 0.2186 0.2984
C 1.0174 -1.0378 0.6960
H 2.2162 -0.0879 2.2138
C -0.9327 -0.7016 -0.5576
O 0.6852 1.0014 -0.6008

C1C[C@H]2CN[C@@H]3CSCO[C@]23CS1, C9H15NOS2

Rotational constants (GHz): 1.141, 0.511, 0.456

28
C1C[C@H]2CN[C@@H]3CSCO[C@]23CS1
S 0.7080 0.7572 2.4808
H -1.7610 -1.3146 -0.0928
H 2.4051 -1.8837 -0.5083
H -1.4504 1.4717 3.1378
H -2.0267 1.6339 -0.4400
C 1.9329 0.7013 -1.4859
H 2.0680 1.5892 -2.0999
C 0.8994 -0.6547 1.3622
C -1.7142 0.7018 -0.9165
H -0.4464 0.2575 -2.4458
H 1.9768 -0.7534 1.2318
O 0.3544 -1.6940 -0.7469
H 2.7348 0.6677 -0.7469
C -1.8117 0.0345 1.5665
C 0.1901 -0.4888 0.0246
H -2.8676 0.3113 1.5125
H -2.5341 0.3673 -1.5477
C -1.3377 -0.3442 0.1640
H 0.6075 1.6032 -0.1015
C 0.5826 0.7586 -0.7969
H -1.0695 2.0653 1.5241
C 1.6341 -1.9141 -1.2821
S 2.0702 -0.7340 -2.5763
H 0.5374 -1.5679 1.8339
C -1.0329 1.1904 2.1732
H 1.6199 -2.9026 -1.7322
H -1.7474 -0.8277 2.2329
N -0.5216 0.9687 -1.7248